# Enthalpies of isomers, computed (isolated molecules, 298.15 K)

## C6H11FOSi (±0.8 kJ/mol)

isomer: enthalpy above the lowest of these (kJ/mol)
C=CO[C@@H](/C=C/[SiH3])CF: 0.0
C=CO[C@@H](/C=C\[SiH3])CF: 4.3

## C12H18N4S (±3 kJ/mol)

C(=N\c1nccs1)/N1CC[C@@H]2CCCN[C@H]2C1: 0.0
C1C[C@@H]2CC[C@@]3(Cc4nnns4)NCC[C@@]23C1: 81.2

## C11H17N (±2 kJ/mol)

CC(C)c1cccc(CCN)c1: 0.0
CCCc1cccc(N(C)C)c1: 45.0

## C6H11NO4 (±2 kJ/mol)

COC(=O)CNC(=O)CCO: 0.0
CC(=O)OCC(=O)NCCO: 0.4
COCCC(=O)NCC(=O)O: 6.6
COCNC(=O)COC(C)=O: 37.4
COCNC(=O)CC(=O)OC: 41.7
COCC(=O)NCC(=O)OC: 55.7
CN(C)CC(=O)OC(=O)CO: 84.2
CCCNC(=O)CC(=O)OO: 210.3

## C13H15F3S2 (±1.2 kJ/mol)

FC(F)(F)/C(=C/c1cccs1)CSC1CCCC1: 0.0
FC(F)(F)/C(=C\c1cccs1)CSC1CCCC1: 10.7

## C10H10N2O3 (±1 kJ/mol)

C=CC/C(=N\O)c1ccc([N+](=O)[O-])cc1: 0.0
C=CC/C(=N/O)c1ccc([N+](=O)[O-])cc1: 10.0

## C11H11FO2S (±1 kJ/mol)

CS/C=C/C(=O)OCc1ccc(F)cc1: 0.0
CS/C=C\C(=O)OCc1ccc(F)cc1: 5.0

## C16H17N3O4 (±1.4 kJ/mol)

COC(=O)c1ccc2cnoc2c1/C=C/[C@@H]1C[C@@H]2OCN[C@@H]2N1: 0.0
COC(=O)c1ccc2cnoc2c1/C=C/[C@@H]1C[C@H]2OCN[C@H]2N1: 0.6
COC(=O)c1ccc2cnoc2c1/C=C/[C@@H]1C[C@H]2OCN[C@@H]2N1: 74.6
COC(=O)c1ccc2cnoc2c1/C=C/[C@@H]1C[C@@H]2OCN[C@H]2N1: 80.6